Computed proton affinities of COC(=O)CPC1CCC1 (gas phase, 298.15 K, ±0.5 kcal/mol)

ion formed: atom, proton affinity (kcal/mol)
COC(=O)C[PH2+]C1CCC1: P, 221.5
COC(=[OH+])CPC1CCC1: O, 203.6
C[OH+]C(=O)CPC1CCC1: O, 185.9